## Calculated acidities of O=C(CS)NCC1CC1 (isolated molecules, 298.15 K, ±0.02 eV)

ion formed	atom	deprotonation enthalpy (eV)
O=C(C[S-])NCC1CC1	S	14.748
O=C(CS)[N-]CC1CC1	N	15.239
O=C([CH-]S)NCC1CC1	C	15.699